Enthalpies of homolysis, computed (gas phase, 298.15 K, from a machine-learned potential, ±0.02 eV)

O=CC1CC([N+](=O)[O-])OC1=O:

bond	radicals formed	enthalpy of homolysis (eV)
C-N	O=CC1C[CH]OC1=O + O=[N+][O-]	2.545
C-C	[CH]=O + O=C1[CH]CC([N+](=O)[O-])O1	3.361
C-H	O=C[C]1CC([N+](=O)[O-])OC1=O + [H]	3.890
C-H	O=[C]C1CC([N+](=O)[O-])OC1=O + [H]	4.018
C-H	O=CC1C[C]([N+](=O)[O-])OC1=O + [H]	4.235
C-H	O=CC1[CH]C([N+](=O)[O-])OC1=O + [H]	4.394

O=CC1CC(c2ccccc2)OC1=O:

bond	radicals formed	enthalpy of homolysis (eV)
C-C	[CH]=O + O=C1[CH]CC(c2ccccc2)O1	3.367
C-H	O=CC1C[C](c2ccccc2)OC1=O + [H]	3.687
C-H	O=C[C]1CC(c2ccccc2)OC1=O + [H]	3.837
C-H	O=[C]C1CC(c2ccccc2)OC1=O + [H]	3.980
C-H	O=CC1[CH]C(c2ccccc2)OC1=O + [H]	4.359
C-C	O=CC1C[CH]OC1=O + [c]1ccccc1	4.419
C-H	O=CC1CC(c2[c]cccc2)OC1=O + [H]	4.883
C-H	O=CC1CC(c2c[c]ccc2)OC1=O + [H]	4.898
C-H	O=CC1CC(c2cc[c]cc2)OC1=O + [H]	4.905

O=CC1CCC(=O)O1:

bond	radicals formed	enthalpy of homolysis (eV)
C-C	[CH]=O + O=C1CC[CH]O1	3.438
C-H	O=C[C]1CCC(=O)O1 + [H]	3.615
C-H	O=[C]C1CCC(=O)O1 + [H]	3.924
C-H	O=CC1C[CH]C(=O)O1 + [H]	4.122
C-H	O=CC1[CH]CC(=O)O1 + [H]	4.270